## Reaction enthalpies from bond strengths, calculated (gas phase, 298.15 K, bond dissociation enthalpies in kJ/mol, ±2 kJ/mol)

CC(CC=O)C(F)F + chloromethane, CCl -> methane, C + CC(Cl)(CC=O)C(F)F: ΔH -14.5 kJ/mol
  broken: H-C in CC(CC=O)C(F)F 414.3, C-Cl in chloromethane, CCl 349.7
  formed: H-C in methane, C 438.0, C-Cl in CC(Cl)(CC=O)C(F)F 340.5

CC(C)(C)C1CCC1CN + water, O -> CC(C)(C)C1CCC1O + methylamine, CN: ΔH 46.6 kJ/mol
  broken: C-C in CC(C)(C)C1CCC1CN 346.7, O-H in water, O 496.4
  formed: C-O in CC(C)(C)C1CCC1O 408.7, C-H in methylamine, CN 387.8